Conformers, computed (isolated molecules, atoms numbered as in the SMILES, hydrogens last, machine-learned potential, ±0.1 kcal/mol):

O=C(OCB(O)O)OCc1ccco1

conformer: shape | relative energy (kcal/mol)
- 1: O1-C2-O3-C4 0°; C2-O3-C4-B5 179°; O3-C4-B5-O6 0°; C4-B5-O6-H17 0°; C4-B5-O7-H18 180° | 0.00
- 2: O1-C2-O3-C4 -179°; C2-O3-C4-B5 178°; O3-C4-B5-O6 179°; C4-B5-O6-H17 180°; C4-B5-O7-H18 0° | 2.50
- 3: O1-C2-O3-C4 -4°; C2-O3-C4-B5 75°; O3-C4-B5-O6 126°; C4-B5-O6-H17 -5°; C4-B5-O7-H18 -4°; hydrogen bond O7-H···O1 1.90 Å | 4.15
- 4: O1-C2-O3-C4 -2°; C2-O3-C4-B5 74°; O3-C4-B5-O6 126°; C4-B5-O6-H17 -4°; C4-B5-O7-H18 -4°; hydrogen bond O7-H···O1 1.92 Å | 7.29
- 5: O1-C2-O3-C4 -1°; C2-O3-C4-B5 51°; O3-C4-B5-O6 39°; C4-B5-O6-H17 -176°; C4-B5-O7-H18 -176° | 7.54

CSCNC(=O)[C@@H](N)P(C)C

- 1: C1-S2-C3-N4 66°; S2-C3-N4-C5 -105°; C3-N4-C5-O6 -4°; N4-C5-C7-N8 -20°; C5-C7-N8-H19 -80° | 0.00
- 2: C1-S2-C3-N4 68°; S2-C3-N4-C5 87°; C3-N4-C5-O6 5°; N4-C5-C7-N8 -18°; C5-C7-N8-H19 -78° | 0.58
- 3: C1-S2-C3-N4 -65°; S2-C3-N4-C5 103°; C3-N4-C5-O6 7°; N4-C5-C7-N8 7°; C5-C7-N8-H19 -153°; hydrogen bond N4-H···N8 2.11 Å | 1.38
- 4: C1-S2-C3-N4 -66°; S2-C3-N4-C5 105°; C3-N4-C5-O6 4°; N4-C5-C7-N8 -175°; C5-C7-N8-H19 -121°; hydrogen bond N8-H···O6 2.09 Å | 2.08
- 5: C1-S2-C3-N4 -67°; S2-C3-N4-C5 117°; C3-N4-C5-O6 -2°; N4-C5-C7-N8 4°; C5-C7-N8-H19 -152°; hydrogen bond N4-H···N8 2.10 Å | 2.20

N[C@@H](C[C@@H]1C[C@@H](Cl)O1)c1n[nH]c(O/C=N/O)n1

- 1: H18-N1-C2-C3 -69°; N1-C2-C3-C4 -176°; C2-C3-C4-C5 166°; N1-C2-C9-N10 111°; N11-C12-O13-C14 -1°; hydrogen bond N11-H···N15 2.11 Å | 0.00
- 2: H18-N1-C2-C3 175°; N1-C2-C3-C4 -60°; C2-C3-C4-C5 -71°; N1-C2-C9-N10 126°; N11-C12-O13-C14 0°; hydrogen bond N11-H···N15 2.11 Å | 0.23
- 3: H18-N1-C2-C3 -67°; N1-C2-C3-C4 -176°; C2-C3-C4-C5 -82°; N1-C2-C9-N10 126°; N11-C12-O13-C14 179° | 0.34
- 4: H18-N1-C2-C3 176°; N1-C2-C3-C4 -177°; C2-C3-C4-C5 40°; N1-C2-C9-N10 126°; N11-C12-O13-C14 173° | 0.39
- 5: H18-N1-C2-C3 70°; N1-C2-C3-C4 -166°; C2-C3-C4-C5 167°; N1-C2-C9-N10 -125°; N11-C12-O13-C14 1°; hydrogen bond N11-H···N15 2.10 Å | 0.89

N[C@@H](C[C@H]1C[C@@H](Cl)O1)c1n[nH]c(O/C=N/O)n1

- 1: H18-N1-C2-C3 170°; N1-C2-C3-C4 -65°; C2-C3-C4-C5 -168°; N1-C2-C9-N10 122°; N11-C12-O13-C14 1°; hydrogen bond N11-H···N15 2.11 Å | 0.00
- 2: H18-N1-C2-C3 -68°; N1-C2-C3-C4 -176°; C2-C3-C4-C5 -173°; N1-C2-C9-N10 125°; N11-C12-O13-C14 167° | 0.51
- 3: H18-N1-C2-C3 174°; N1-C2-C3-C4 -58°; C2-C3-C4-C5 89°; N1-C2-C9-N10 128°; N11-C12-O13-C14 2°; hydrogen bond N11-H···N15 2.11 Å | 0.67
- 4: H18-N1-C2-C3 -169°; N1-C2-C3-C4 74°; C2-C3-C4-C5 -168°; N1-C2-C9-N10 5°; N11-C12-O13-C14 0°; hydrogen bond N1-H···O8 2.20 Å; hydrogen bond N11-H···N15 2.11 Å | 0.98
- 5: H18-N1-C2-C3 -68°; N1-C2-C3-C4 179°; C2-C3-C4-C5 -175°; N1-C2-C9-N10 127°; N11-C12-O13-C14 168° | 2.00

N[C@@H](Nc1cnns1)[C@@H]1CC[C@@H](O)[C@@H](CO)C1

- 1: H18-N1-C2-N3 -175°; N1-C2-N3-C4 65°; C2-N3-C4-C5 147°; N1-C2-C9-C10 -170°; C11-C12-O13-H29 -51°; C2 on C9 equatorial; O13 on C12 equatorial; C15 on C14 axial; hydrogen bond O16-H···O13 2.01 Å | 0.00
- 2: H18-N1-C2-N3 174°; N1-C2-N3-C4 -72°; C2-N3-C4-C5 -22°; N1-C2-C9-C10 178°; C11-C12-O13-H29 -52°; C2 on C9 equatorial; O13 on C12 equatorial; C15 on C14 axial; hydrogen bond O16-H···O13 1.98 Å | 0.42
- 3: H18-N1-C2-N3 176°; N1-C2-N3-C4 -76°; C2-N3-C4-C5 155°; N1-C2-C9-C10 178°; C11-C12-O13-H29 -159°; C2 on C9 axial; O13 on C12 axial; C15 on C14 equatorial | 0.85
- 4: H18-N1-C2-N3 74°; N1-C2-N3-C4 -77°; C2-N3-C4-C5 -165°; N1-C2-C9-C10 -63°; C11-C12-O13-H29 -52°; C2 on C9 equatorial; O13 on C12 equatorial; C15 on C14 axial; hydrogen bond O16-H···O13 2.00 Å | 1.12
- 5: H18-N1-C2-N3 74°; N1-C2-N3-C4 -78°; C2-N3-C4-C5 -165°; N1-C2-C9-C10 66°; C11-C12-O13-H29 -169°; C2 on C9 equatorial; O13 on C12 equatorial; C15 on C14 axial | 1.70

O=C(Oc1ccnnc1N(CO)c1nnsn1)n1cnnn1

- 1: O1-C2-O3-C4 -19°; C2-O3-C4-C5 59°; N8-C9-N10-C11 22°; C9-N10-C11-O12 -77°; N10-C11-O12-H27 68°; hydrogen bond O12-H···N8 2.23 Å | 0.00
- 2: O1-C2-O3-C4 -17°; C2-O3-C4-C5 115°; N8-C9-N10-C11 -26°; C9-N10-C11-O12 78°; N10-C11-O12-H27 -67°; hydrogen bond O12-H···N8 2.24 Å | 3.05
- 3: O1-C2-O3-C4 -14°; C2-O3-C4-C5 56°; N8-C9-N10-C11 45°; C9-N10-C11-O12 106°; N10-C11-O12-H27 77° | 4.36
- 4: O1-C2-O3-C4 15°; C2-O3-C4-C5 -58°; N8-C9-N10-C11 -19°; C9-N10-C11-O12 -54°; N10-C11-O12-H27 78°; hydrogen bond O12-H···N8 2.22 Å | 4.60